## Calculated bonds broken and formed (isolated molecules, 298.15 K, bond dissociation enthalpies in kcal/mol, ±0.6 kcal/mol)

CC(C)(C)c1cscc1C=O + CCl → Cc1cscc1C(C)(C)C + O=CCl
Broken: C-C in CC(C)(C)c1cscc1C=O 98.9, C-Cl in CCl 83.6
Formed: C-C in Cc1cscc1C(C)(C)C 102.4, C-Cl in O=CCl 82.9
ΔH = 182.5 - 185.3 = -2.8 kcal/mol